Conformers of CC(C)(C)c1nc2ccc(CO)cc2[nH]1, computed (isolated molecules, atoms numbered as in the SMILES, hydrogens last, from a machine-learned potential, ±0.004 eV):

| conformer | shape | relative energy (eV) |
| --- | --- | --- |
| 1 | C1-C2-C5-N6 0°; C9-C10-C11-O12 108°; C10-C11-O12-H29 -51° | 0.000 |
| 2 | C1-C2-C5-N6 -3°; C9-C10-C11-O12 175°; C10-C11-O12-H29 177° | 0.030 |
| 3 | C1-C2-C5-N6 -169°; C9-C10-C11-O12 -48°; C10-C11-O12-H29 170° | 0.057 |